**Bonds broken and formed, computed (isolated molecules, 298.15 K, bond dissociation enthalpies in kcal/mol, ±0.5 kcal/mol)**

CC(O)CC(N)=O + C -> CC(C)(O)CC(N)=O + [H][H]; broken C-H in CC(O)CC(N)=O 93.1, C-H in C 104.7; formed C-C in CC(C)(O)CC(N)=O 85.0, H-H in [H][H] 104.1; ΔH 197.8 - 189.1 = 8.7 kcal/mol

CC(O)CCCO + C -> CCO + CCC(C)O; broken C-C in CC(O)CCCO 87.1, C-H in C 104.7; formed C-C in CCO 87.0, C-H in CCC(C)O 100.7; ΔH 191.8 - 187.7 = 4.1 kcal/mol

CC(O)CCO + OO -> CC(O)(O)CCO + O; broken C-H in CC(O)CCO 92.8, O-O in OO 50.1; formed C-O in CC(O)(O)CCO 99.8, H-O in O 118.6; ΔH 142.9 - 218.4 = -75.5 kcal/mol

CC(O)CN + C -> CC(C)(O)CN + [H][H]; broken C-H in CC(O)CN 92.8, C-H in C 104.7; formed C-C in CC(C)(O)CN 84.7, H-H in [H][H] 104.1; ΔH 197.5 - 188.8 = 8.7 kcal/mol

CC(O)Cl + CCl -> C + OC(Cl)CCl; broken H-C in CC(O)Cl 102.4, C-Cl in CCl 83.6; formed H-C in C 104.7, C-Cl in OC(Cl)CCl 83.6; ΔH 186.0 - 188.3 = -2.3 kcal/mol

CC(O)P(C)C + OO -> CO + CP(C)C(O)O; broken C-C in CC(O)P(C)C 82.5, O-O in OO 50.1; formed C-O in CO 91.8, C-O in CP(C)C(O)O 93.7; ΔH 132.6 - 185.5 = -52.9 kcal/mol

CC(O)S + O -> OCC(O)S + [H][H]; broken C-H in CC(O)S 101.6, O-H in O 118.6; formed C-O in OCC(O)S 95.6, H-H in [H][H] 104.1; ΔH 220.2 - 199.7 = 20.5 kcal/mol